# Reaction energies, calculated (gas phase, 298.15 K, from a machine-learned potential, ±0.5 kcal/mol)

reaction: type | heat of reaction (kcal/mol) | Gibbs energy of reaction (kcal/mol)
COCC(O)OC + chlorine (ClCl) = COC(O)C(Cl)OC + hydrogen chloride (Cl): chlorination of a saturated carbon | -32.7 | -32.2
COCC(O)OC + methane (C) = CCOC + COCO: exchange of groups with methane | 7.2 | 4.8
COCC(O)OC + methane (C) = dimethyl ether (COC) + COC(C)O: exchange of groups with methane | 4.6 | 2.8
COCC(O)OC = COCC(=O)OC + hydrogen ([H][H]): loss of hydrogen from the alcohol | 4.1 | -4.8
COCCC(O)OC + methane (C) = CCCOC + COCO: exchange of groups with methane | 10.5 | 7.6
COCCC(O)OC + chlorine (ClCl) = COC(O)CCOCCl + hydrogen chloride (Cl): chlorination of a saturated carbon | -29.2 | -29.3
COCCC(O)OC + chlorine (ClCl) = COC(O)CC(Cl)OC + hydrogen chloride (Cl): chlorination of a saturated carbon | -34.1 | -33.4
COCCC(O)OC = COCCC(=O)OC + hydrogen ([H][H]): loss of hydrogen from the alcohol | 4.0 | -5.4